A distorted molecule: computed positions (Å) and forces (eV/Å, ±0.009); atoms in the order of the SMILES, hydrogens last

CO[C@H]1CC[C@@H]1P(C)C

Energy above the relaxed shape: 2.218 eV

{"atoms": ["C", "O", "C", "C", "C", "C", "P", "C", "C", "H", "H", "H", "H", "H", "H", "H", "H", "H", "H", "H", "H", "H", "H", "H"],
 "positions": [[0.011, 0.161, -3.235], [-0.423, -0.136, -1.926], [0.348, 0.529, -0.965], [0.172, 2.049, -0.774], [0.46, 1.625, 0.555], [-0.112, 0.314, 0.483], [0.714, -1.001, 1.457], [-0.099, -2.465, 0.702], [-0.262, -0.874, 3.009], [1.05, -0.147, -3.385], [-0.072, 1.232, -3.446], [-0.628, -0.388, -3.92], [1.41, 0.272, -1.083], [0.897, 2.72, -1.23], [-0.837, 2.34, -1.064], [1.286, 1.883, 1.112], [-0.399, 2.368, 1.394], [-1.2, 0.192, 0.483], [0.231, -2.565, -0.331], [0.19, -3.363, 1.245], [-1.186, -2.373, 0.712], [-0.028, 0.064, 3.512], [-1.336, -0.917, 2.818], [0.011, -1.689, 3.677]],
 "forces": [[-0.062, -0.007, -0.025], [0.007, -0.203, -0.239], [-0.525, -1.446, -2.028], [1.056, -0.03, -3.299], [-5.741, 6.135, 7.43], [0.556, -3.065, -1.01], [-0.028, -0.215, -0.124], [0.02, 0.0, 0.047], [0.0, 0.056, -0.014], [0.023, -0.003, -0.005], [0.008, -0.003, 0.002], [0.017, 0.015, 0.0], [0.011, 0.031, 0.042], [-0.035, -0.065, -0.264], [-0.026, 0.0, 0.586], [2.398, -0.066, 0.434], [2.253, -1.604, -1.711], [0.1, 0.525, 0.173], [0.001, 0.003, -0.008], [-0.013, -0.021, 0.006], [-0.013, -0.004, 0.002], [-0.013, -0.007, -0.003], [-0.001, 0.004, -0.001], [0.007, -0.029, 0.012]]}

Bond to hydrogen, length, relaxed length, force on H away from its neighbour:
C1–H10 1.094 1.094 0.023
C1–H11 1.095 1.095 -0.004
C1–H12 1.086 1.086 -0.018
C3–H13 1.099 1.099 -0.001
C4–H14 1.088 1.088 0.047
C4–H15 1.089 1.089 -0.132
C5–H16 1.029 1.090 2.143
C5–H17 1.412 1.087 -3.231
C6–H18 1.095 1.095 -0.158
C8–H19 1.089 1.089 0.008
C8–H20 1.088 1.088 0.017
C8–H21 1.091 1.091 0.013
C9–H22 1.090 1.090 -0.010
C9–H23 1.092 1.092 0.001
C9–H24 1.089 1.089 0.031